One bond to hydrogen stretched or pressed: calculated positions (Å) and forces (meV/Å, ±9); atoms in the order of the SMILES, hydrogens last

molecule,bond,relaxed length (Å),length (Å),"force on H, away from its neighbour (meV/Å)",energy above the relaxed shape (meV)
CC(C)(C)/N=C/C=C\[N+](=O)[O-],C4–H20,1.088,1.003,3707,148
CC#CCCCC(C)C,C6–H17,1.093,1.006,3615,144

## CC(C)(C)/N=C/C=C\[N+](=O)[O-]

23
positions, forces
C 0.947 -0.798 -2.543 37 -21 43
C 0.018 -0.573 -1.357 49 6 -106
C -0.580 -1.904 -0.906 16 16 13
C -1.085 0.409 -1.747 2280 -479 -2575
N 0.858 -0.038 -0.267 -18 8 15
C 0.274 0.376 0.790 32 10 -10
C 1.133 0.884 1.858 29 -12 -25
C 0.822 1.373 3.062 -13 -1 7
N -0.523 1.511 3.592 25 15 21
O -0.593 1.880 4.758 2 3 0
O -1.487 1.265 2.879 -24 -14 -16
H 1.751 -1.479 -2.267 -12 7 -9
H 0.400 -1.222 -3.384 -14 -9 -18
H 1.393 0.144 -2.857 1 5 2
H -1.126 -2.364 -1.730 -7 -7 -7
H -1.269 -1.762 -0.074 -9 -2 9
H 0.209 -2.585 -0.590 -3 -6 3
H -0.655 1.374 -2.017 44 -15 -55
H -1.631 0.024 -2.606 50 -9 -63
H -1.742 0.550 -1.003 -2411 507 2770
H -0.800 0.370 0.942 -22 3 -4
H 2.190 0.845 1.623 -30 -2 6
H 1.553 1.706 3.778 0 -2 0

## CC#CCCCC(C)C

25
positions, forces
C -2.938 -0.268 -2.870 1 -5 -2
C -2.366 0.268 -1.638 0 -9 -4
C -1.899 0.717 -0.620 -11 -17 -31
C -1.320 1.219 0.626 8 9 38
C -0.783 0.097 1.521 -16 28 78
C 0.259 -0.786 0.846 1487 1639 2546
C 1.485 -0.055 0.303 57 74 65
C 2.432 -1.049 -0.358 -11 -31 57
C 2.214 0.727 1.390 -3 -16 -15
H -2.992 0.501 -3.639 0 -2 4
H -3.944 -0.647 -2.698 3 7 0
H -2.331 -1.087 -3.254 0 7 1
H -0.520 1.922 0.388 4 6 0
H -2.078 1.785 1.171 10 -5 -8
H -0.371 0.548 2.425 -11 18 12
H -1.622 -0.526 1.837 12 7 -8
H -0.180 -1.283 0.090 -1573 -1770 -2731
H 0.595 -1.542 1.563 38 37 59
H 1.152 0.650 -0.466 -4 -6 -1
H 1.930 -1.606 -1.149 -6 -5 -16
H 3.294 -0.544 -0.792 10 3 -15
H 2.801 -1.769 0.377 -7 20 -23
H 3.112 1.199 0.993 10 8 -3
H 1.590 1.510 1.822 3 0 -2
H 2.517 0.058 2.199 -1 5 -5